**Calculated bonds broken and formed (gas phase, 298.15 K, bond dissociation enthalpies in kJ/mol, ±2 kJ/mol)**

CC(C)CCC(C)C=O + hydrogen fluoride (F) → CC(C=O)CF + isobutane (CC(C)C)
Broken: C-C in CC(C)CCC(C)C=O 371.8, F-H in hydrogen fluoride (F) 570.3
Formed: C-F in CC(C=O)CF 470.3, C-H in isobutane (CC(C)C) 425.8
ΔH = 942.1 - 896.1 = 46.0 kJ/mol